Conformers (computed, gas phase, atoms numbered as in the SMILES, hydrogens last, from a machine-learned potential, ±0.4 kJ/mol):

CN[C@@]1(C(=O)O)S[C@@]1(Cl)C(C)(C)C[C@](C)(CCl)CS(C)(=O)=O:

conformer  shape                                                                                                                         energy above the lowest (kJ/mol)
1          C1-N2-C3-C4 -71°; N2-C3-C4-O5 -39°; C3-C4-O6-H27 4°; S7-C8-C10-C11 37°; C8-C10-C13-C14 -62°; hydrogen bond N2-H···O22 2.20 Å  0.00
2          C1-N2-C3-C4 -72°; N2-C3-C4-O5 -43°; C3-C4-O6-H27 179°; S7-C8-C10-C11 33°; C8-C10-C13-C14 168°                                 9.21
3          C1-N2-C3-C4 -72°; N2-C3-C4-O5 -36°; C3-C4-O6-H27 4°; S7-C8-C10-C11 29°; C8-C10-C13-C14 -175°                                  12.19
4          C1-N2-C3-C4 -65°; N2-C3-C4-O5 120°; C3-C4-O6-H27 179°; S7-C8-C10-C11 152°; C8-C10-C13-C14 164°                                13.02
5          C1-N2-C3-C4 -71°; N2-C3-C4-O5 119°; C3-C4-O6-H27 177°; S7-C8-C10-C11 55°; C8-C10-C13-C14 -75°                                 15.69

CN[C@@]1(C(=O)O)S[C@]1(Cl)C(C)(C)C[C@@](C)(CCl)CS(C)(=O)=O:

conformer  shape                                                                                                                         energy above the lowest (kJ/mol)
1          C1-N2-C3-C4 -75°; N2-C3-C4-O5 145°; C3-C4-O6-H27 7°; S7-C8-C10-C11 94°; C8-C10-C13-C14 163°; hydrogen bond O6-H···N2 1.99 Å   0.00
2          C1-N2-C3-C4 -65°; N2-C3-C4-O5 -63°; C3-C4-O6-H27 -178°; S7-C8-C10-C11 -41°; C8-C10-C13-C14 -60°                               16.23
3          C1-N2-C3-C4 -65°; N2-C3-C4-O5 110°; C3-C4-O6-H27 176°; S7-C8-C10-C11 -47°; C8-C10-C13-C14 -166°                               16.80
4          C1-N2-C3-C4 -68°; N2-C3-C4-O5 131°; C3-C4-O6-H27 10°; S7-C8-C10-C11 179°; C8-C10-C13-C14 60°; hydrogen bond O6-H···N2 2.11 Å  22.27
5          C1-N2-C3-C4 -51°; N2-C3-C4-O5 109°; C3-C4-O6-H27 174°; S7-C8-C10-C11 -41°; C8-C10-C13-C14 -164°                               27.08

C#CCCNC(=O)CN(C)C:

conformer  shape                                                                                     energy above the lowest (kJ/mol)
1          C2-C3-C4-N5 62°; C3-C4-N5-C6 78°; C4-N5-C6-O7 5°; N5-C6-C8-N9 -21°; C6-C8-N9-C10 -78°     0.00
2          C2-C3-C4-N5 180°; C3-C4-N5-C6 79°; C4-N5-C6-O7 3°; N5-C6-C8-N9 27°; C6-C8-N9-C10 -161°    2.92
3          C2-C3-C4-N5 -180°; C3-C4-N5-C6 77°; C4-N5-C6-O7 -1°; N5-C6-C8-N9 -25°; C6-C8-N9-C10 162°  2.95
4          C2-C3-C4-N5 -61°; C3-C4-N5-C6 155°; C4-N5-C6-O7 3°; N5-C6-C8-N9 -24°; C6-C8-N9-C10 160°   8.85